# Conformers of CC(=O)N[C@H]1CC[C@H](B(O)O)NC1, computed (isolated molecules, atoms numbered as in the SMILES, hydrogens last, from a machine-learned potential, ±0.4 kJ/mol)

| conformer | shape | relative energy (kJ/mol) |
| --- | --- | --- |
| 1 | C1-C2-N4-C5 179°; C2-N4-C5-C6 162°; C7-C8-B9-O10 -95°; C8-B9-O10-H24 -1°; C8-B9-O11-H25 4°; N4 on C5 equatorial; B9 on C8 equatorial; hydrogen bond O10-H···N12 2.26 Å | 0.0 |
| 2 | C1-C2-N4-C5 -178°; C2-N4-C5-C6 83°; C7-C8-B9-O10 21°; C8-B9-O10-H24 -4°; C8-B9-O11-H25 -180°; N4 on C5 equatorial; B9 on C8 equatorial | 1.6 |
| 3 | C1-C2-N4-C5 -174°; C2-N4-C5-C6 83°; C7-C8-B9-O10 82°; C8-B9-O10-H24 4°; C8-B9-O11-H25 0°; N4 on C5 equatorial; B9 on C8 equatorial; hydrogen bond O11-H···N12 2.26 Å | 2.3 |
| 4 | C1-C2-N4-C5 179°; C2-N4-C5-C6 -61°; C7-C8-B9-O10 22°; C8-B9-O10-H24 -4°; C8-B9-O11-H25 -179°; N4 on C5 equatorial; B9 on C8 equatorial | 7.0 |
| 5 | C1-C2-N4-C5 180°; C2-N4-C5-C6 160°; C7-C8-B9-O10 30°; C8-B9-O10-H24 177°; C8-B9-O11-H25 -179°; N4 on C5 equatorial; B9 on C8 equatorial | 11.5 |